## Bond dissociation enthalpy by substituent (calculated, gas phase, 298.15 K, machine-learned potential, ±2 kJ/mol)

substituent: molecule; product; bond dissociation enthalpy (kJ/mol)
hydroxymethyl: N#CCNc1cccc(CO)c1; [CH2]C#N + [NH]c1cccc(CO)c1; 263.1
methoxy: COc1cccc(NCC#N)c1; COc1cccc([NH])c1 + [CH2]C#N; 263.4
methylthio: CSc1cccc(NCC#N)c1; CSc1cccc([NH])c1 + [CH2]C#N; 263.6
methyl: Cc1cccc(NCC#N)c1; Cc1cccc([NH])c1 + [CH2]C#N; 264.3
H: N#CCNc1ccccc1; [CH2]C#N + [NH]c1ccccc1; 264.6
hydroxy: N#CCNc1cccc(O)c1; [CH2]C#N + [NH]c1cccc(O)c1; 264.7
aminomethyl: N#CCNc1cccc(CN)c1; [CH2]C#N + [NH]c1cccc(CN)c1; 265.0
tert-butyl: CC(C)(C)c1cccc(NCC#N)c1; CC(C)(C)c1cccc([NH])c1 + [CH2]C#N; 265.0
vinyl: C=Cc1cccc(NCC#N)c1; C=Cc1cccc([NH])c1 + [CH2]C#N; 265.5
ethyl: CCc1cccc(NCC#N)c1; CCc1cccc([NH])c1 + [CH2]C#N; 265.5
isopropyl: CC(C)c1cccc(NCC#N)c1; CC(C)c1cccc([NH])c1 + [CH2]C#N; 265.5
mercapto: N#CCNc1cccc(S)c1; [CH2]C#N + [NH]c1cccc(S)c1; 265.9
cyclopropyl: N#CCNc1cccc(C2CC2)c1; [CH2]C#N + [NH]c1cccc(C2CC2)c1; 266.1
amino: N#CCNc1cccc(N)c1; [CH2]C#N + [NH]c1cccc(N)c1; 266.2
benzyl: N#CCNc1cccc(Cc2ccccc2)c1; [CH2]C#N + [NH]c1cccc(Cc2ccccc2)c1; 266.3
ethynyl: C#Cc1cccc(NCC#N)c1; C#Cc1cccc([NH])c1 + [CH2]C#N; 266.6
fluoro: N#CCNc1cccc(F)c1; [CH2]C#N + [NH]c1cccc(F)c1; 266.7
dimethylamino: CN(C)c1cccc(NCC#N)c1; CN(C)c1cccc([NH])c1 + [CH2]C#N; 266.7
chloro: N#CCNc1cccc(Cl)c1; [CH2]C#N + [NH]c1cccc(Cl)c1; 266.8
bromo: N#CCNc1cccc(Br)c1; [CH2]C#N + [NH]c1cccc(Br)c1; 266.9
acetyl: CC(=O)c1cccc(NCC#N)c1; CC(=O)c1cccc([NH])c1 + [CH2]C#N; 267.0
acetoxy: CC(=O)Oc1cccc(NCC#N)c1; CC(=O)Oc1cccc([NH])c1 + [CH2]C#N; 267.3
methoxycarbonyl: COC(=O)c1cccc(NCC#N)c1; COC(=O)c1cccc([NH])c1 + [CH2]C#N; 267.6
phenyl: N#CCNc1cccc(-c2ccccc2)c1; [CH2]C#N + [NH]c1cccc(-c2ccccc2)c1; 267.7
carbamoyl: N#CCNc1cccc(C(N)=O)c1; [CH2]C#N + [NH]c1cccc(C(N)=O)c1; 267.7
carboxy: N#CCNc1cccc(C(=O)O)c1; [CH2]C#N + [NH]c1cccc(C(=O)O)c1; 268.2
formyl: N#CCNc1cccc(C=O)c1; [CH2]C#N + [NH]c1cccc(C=O)c1; 268.3
trifluoromethyl: N#CCNc1cccc(C(F)(F)F)c1; [CH2]C#N + [NH]c1cccc(C(F)(F)F)c1; 268.4
acetamido: CC(=O)Nc1cccc(NCC#N)c1; CC(=O)Nc1cccc([NH])c1 + [CH2]C#N; 268.5
cyano: N#CCNc1cccc(C#N)c1; [CH2]C#N + N#Cc1cccc([NH])c1; 269.8
nitro: N#CCNc1cccc([N+](=O)[O-])c1; [CH2]C#N + [NH]c1cccc([N+](=O)[O-])c1; 270.3
methylsulfonyl: CS(=O)(=O)c1cccc(NCC#N)c1; CS(=O)(=O)c1cccc([NH])c1 + [CH2]C#N; 273.3